**Calculated length of the C=O bond by substituent (gas phase)**

substituent: molecule, length of the C=O bond (Å)
- nitro: C=CCC(=O)NC[N+](=O)[O-], 1.211
- fluoro: C=CCC(=O)NCF, 1.212
- trifluoromethyl: C=CCC(=O)NCC(F)(F)F, 1.215
- dimethylamino: C=CCC(=O)NCN(C)C, 1.218
- methyl: C=CCC(=O)NCC, 1.219
- tert-butyl: C=CCC(=O)NCC(C)(C)C, 1.219
- formyl: C=CCC(=O)NCC=O, 1.219
- phenyl: C=CCC(=O)NCc1ccccc1, 1.220
- aminomethyl: C=CCC(=O)NCCN, 1.221
- amino: C=CCC(=O)NCN, 1.221
- hydroxy: C=CCC(=O)NCO, 1.222
- hydroxymethyl: C=CCC(=O)NCCO, 1.226